Calculated bond dissociation enthalpies of CC(C)CC=NCc1ccccc1 (gas phase, 298.15 K, from a machine-learned potential, ±0.02 eV):

bond	radicals formed	bond dissociation enthalpy (eV)
C-H	CC(C)CC=NCc1cc[c]cc1 + [H]	4.891
C-H	CC(C)CC=NCc1c[c]ccc1 + [H]	4.879
C-H	CC(C)CC=NCc1[c]cccc1 + [H]	4.871
C-H	[CH2]C(C)CC=NCc1ccccc1 + [H]	4.414
C-H	C[C](C)CC=NCc1ccccc1 + [H]	4.212
C-H	CC(C)C[C]=NCc1ccccc1 + [H]	4.199
C-C	[CH2]N=CCC(C)C + [c]1ccccc1	3.957
C-C	[CH2]C(C)C + [CH]=NCc1ccccc1	3.946
C-C	[CH3] + C[CH]CC=NCc1ccccc1	3.840
C-H	CC(C)[CH]C=NCc1ccccc1 + [H]	3.814
C-H	CC(C)CC=N[CH]c1ccccc1 + [H]	3.384
C-C	C[CH]C + [CH2]C=NCc1ccccc1	3.353
C-N	CC(C)CC=[N] + [CH2]c1ccccc1	2.698